## Heats of reaction (calculated, gas phase, 298.15 K, from a machine-learned potential, ±3 kJ/mol)

{"reaction": "C=CSC(C=C)CC(=O)O + Br -> C=CC(CC(=O)O)SC(C)Br", "type": "addition of hydrogen bromide to the C=C bond", "reaction_enthalpy_kj_per_mol": -79.3}
{"reaction": "C=CSC(C=C)CC(C)=O + [H][H] -> C=CSC(CC)CC(C)=O", "type": "hydrogenation of the C=C bond", "reaction_enthalpy_kj_per_mol": -125.3}
{"reaction": "C=CSC(C=C)CCO + C=CC=C -> C=CC(CCO)SC1CC=CCC1", "type": "Diels-Alder reaction with 1,3-butadiene", "reaction_enthalpy_kj_per_mol": -166.7}
{"reaction": "C=CSC(C=C)CCl + Br -> C=CC(CCl)SC(C)Br", "type": "addition of hydrogen bromide to the C=C bond", "reaction_enthalpy_kj_per_mol": -79.4}
{"reaction": "C=CSC(C=C)COC + O -> C=CSC(CCO)COC", "type": "addition of water to the C=C bond", "reaction_enthalpy_kj_per_mol": -45.8}
{"reaction": "C=CSC(C=C)Cc1ccccc1 + Cl -> C=CC(Cc1ccccc1)SC(C)Cl", "type": "addition of hydrogen chloride to the C=C bond", "reaction_enthalpy_kj_per_mol": -67.8}
{"reaction": "C=CSC(C=C)NC(C)=O + Cl -> C=CC(NC(C)=O)SC(C)Cl", "type": "addition of hydrogen chloride to the C=C bond", "reaction_enthalpy_kj_per_mol": -59.2}
{"reaction": "C=CSC(C=C)Oc1ccccc1 + ClCl -> C=CSC(Cl)(C=C)Oc1ccccc1 + Cl", "type": "chlorination of a saturated carbon", "reaction_enthalpy_kj_per_mol": -117.4}
{"reaction": "C=CSC(C=C)P(C)C + BrBr -> C=CC(SC(Br)CBr)P(C)C", "type": "addition of bromine to the C=C bond", "reaction_enthalpy_kj_per_mol": -114.4}
{"reaction": "C=CSC(C=C)S(C)(=O)=O + BrBr -> C=CC(SC(Br)CBr)S(C)(=O)=O", "type": "addition of bromine to the C=C bond", "reaction_enthalpy_kj_per_mol": -111.3}
{"reaction": "C=CSC(C=C)S(C)=O + [H][H] -> C=CSC(CC)S(C)=O", "type": "hydrogenation of the C=C bond", "reaction_enthalpy_kj_per_mol": -132.3}
{"reaction": "C=CSC(C=C)SC + OO -> C=CSC(C=C)S(C)=O + O", "type": "oxidation of the sulfur atom with hydrogen peroxide", "reaction_enthalpy_kj_per_mol": -215.7}